Computed reaction energies (gas phase, 298.15 K, ±0.7 kcal/mol)

reaction	ΔH (kcal/mol)	ΔG (kcal/mol)
CC(=O)OOC(=O)CC(F)F + hydrogen, [H][H] ⇌ acetic acid, CC(=O)O + O=C(O)CC(F)F	-80.2	-84.1
CC(=O)OOC(=O)CC(F)F + chlorine, ClCl ⇌ O=C(CCl)OOC(=O)CC(F)F + hydrogen chloride, Cl	-21.2	-20.1
CC(=O)OOC(=O)CCC#N + methane, C ⇌ CC(=O)OOC(C)=O + CCC#N	0.9	-1.2
CC(=O)OOC(=O)CCC#N + chlorine, ClCl ⇌ CC(=O)OOC(=O)C(Cl)CC#N + hydrogen chloride, Cl	-23.0	-21.9
CC(=O)OOC(=O)CCF + methane, C ⇌ CC(=O)OOC=O + CCCF	9.3	7.1
CC(=O)OOC(=O)CCF + chlorine, ClCl ⇌ CC(=O)OOC(=O)C(Cl)CF + hydrogen chloride, Cl	-23.0	-22.4
CC(=O)OOC(=O)CCN + hydrogen, [H][H] ⇌ acetic acid, CC(=O)O + NCCC(=O)O	-79.7	-83.8
CC(=O)OOC(=O)CCN + methane, C ⇌ CC(=O)OOC(C)=O + ethylamine, CCN	3.9	1.1